Calculated isomers (isolated molecules, 298.15 K)

C7H10F3NO2 (±0.6 kcal/mol)

| isomer | relative enthalpy (kcal/mol) |
| --- | --- |
| C=C[C@H](CO)N/C=C\OC(F)(F)F | 42.0 |
| C=C[C@H](O/C=C\CN)OC(F)(F)F | 44.5 |
| CN(C)CC(=O)C(=O)CC(F)(F)F | 26.1 |
| CC(=O)CC(=O)N(C)CC(F)(F)F | 0.0 |
| CC(=O)OCN(C)/C=C/C(F)(F)F | 11.7 |
| CC(=O)O/C=C/N(C)CC(F)(F)F | 20.6 |
| CN(/C=C/C(F)(F)F)CCC(=O)O | 7.4 |
| CC(=O)CN(C)C(=O)CC(F)(F)F | 0.8 |
| C=C[C@H](CN)O/C=C\OC(F)(F)F | 48.6 |
| CC(=O)/C=C/N(C)COC(F)(F)F | 19.6 |
| CN(CC(F)(F)F)C(=O)C[C@H]1CO1 | 29.2 |
| COC(=O)CN(C)/C=C/C(F)(F)F | 19.3 |

C14H22N2Si (±0.3 kcal/mol)

| isomer | relative enthalpy (kcal/mol) |
| --- | --- |
| C=C[C@H](N/C=C\c1ccc(N)cc1)[Si](C)(C)C | 0.9 |
| C=C[C@H](N/C=C/c1ccc(N)cc1)[Si](C)(C)C | 0.0 |

C10H15NO5S4 (±0.3 kcal/mol)

| isomer | relative enthalpy (kcal/mol) |
| --- | --- |
| CO[C@]1(SC)Cc2c(S(C)(=O)=O)nsc2[C@@H]1S(C)(=O)=O | 0.0 |
| CO[C@]1(SC)Cc2c(S(C)(=O)=O)nsc2[C@H]1S(C)(=O)=O | 0.4 |

C6H11ClO2 (±0.19 kcal/mol)

| isomer | relative enthalpy (kcal/mol) |
| --- | --- |
| OC[C@H](CCl)C[C@H]1CO1 | 0.0 |
| OC[C@H](CCl)C[C@@H]1CO1 | 0.6 |